Bonds broken and formed, calculated (isolated molecules, 298.15 K, bond dissociation enthalpies in kcal/mol, machine-learned potential, ±0.5 kcal/mol)

CN=C(C)S + methane, C → CCC(S)=NC + hydrogen, [H][H]: ΔH 12.6 kcal/mol
  broken: C-H in CN=C(C)S 93.9, C-H in methane, C 104.7
  formed: C-C in CCC(S)=NC 81.9, H-H in hydrogen, [H][H] 104.1

CN=C(C)S(C)(=O)=O + chlorine, ClCl → CC(=NCCl)S(C)(=O)=O + hydrogen chloride, Cl: ΔH -26.9 kcal/mol
  broken: C-H in CN=C(C)S(C)(=O)=O 87.8, Cl-Cl in chlorine, ClCl 57.8
  formed: C-Cl in CC(=NCCl)S(C)(=O)=O 69.5, H-Cl in hydrogen chloride, Cl 103.0

CN=C(C)[N+](=O)[O-] + hydrogen chloride, Cl → CC(=NCCl)[N+](=O)[O-] + hydrogen, [H][H]: ΔH 18.0 kcal/mol
  broken: C-H in CN=C(C)[N+](=O)[O-] 87.5, Cl-H in hydrogen chloride, Cl 103.0
  formed: C-Cl in CC(=NCCl)[N+](=O)[O-] 68.4, H-H in hydrogen, [H][H] 104.1